Interaction energies (calculated, isolated molecules, molecules kept rigid in the shapes that they have in contact, zero with the same shapes far apart, ±0.1 kcal/mol)

CC#CCP and C=C (ethylene), P···C

| distance (Å) | interaction energy (kcal/mol) |
| --- | --- |
| 3.89 | -2.1 |
| 4.09 | -2.7 |
| 4.29 | -2.8 |
| 4.49 | -2.7 |
| 4.69 | -2.5 |
| 4.99 | -2.0 |
| 5.29 | -1.6 |
| 5.79 | -1.1 |
| 6.29 | -0.7 |
| 7.29 | -0.2 |
| 8.29 | -0.1 |
| 10.29 | 0.0 |

N[C@@H]1CN1 and Clc1ccccc1 (chlorobenzene), N···Cl

| distance (Å) | interaction energy (kcal/mol) |
| --- | --- |
| 3.14 | -2.9 |
| 3.34 | -4.7 |
| 3.54 | -5.1 |
| 3.74 | -4.9 |
| 3.94 | -4.4 |
| 4.24 | -3.5 |
| 4.54 | -2.7 |
| 5.04 | -1.7 |
| 5.54 | -1.1 |
| 6.54 | -0.5 |
| 7.54 | -0.2 |
| 9.54 | -0.1 |

CSC(Cl)Cl and c1ccsc1 (thiophene), S···S

| distance (Å) | interaction energy (kcal/mol) |
| --- | --- |
| 3.60 | -2.9 |
| 3.80 | -4.8 |
| 4.00 | -5.3 |
| 4.20 | -5.1 |
| 4.40 | -4.5 |
| 4.70 | -3.6 |
| 5.00 | -2.7 |
| 5.50 | -1.7 |
| 6.00 | -1.0 |
| 7.00 | -0.4 |
| 8.00 | -0.2 |
| 10.00 | 0.0 |

NCN=C=O and CO (methanol), N···H

| distance (Å) | interaction energy (kcal/mol) |
| --- | --- |
| 1.59 | -2.0 |
| 1.79 | -5.8 |
| 1.99 | -6.6 |
| 2.19 | -6.1 |
| 2.39 | -5.3 |
| 2.69 | -3.9 |
| 2.99 | -2.8 |
| 3.49 | -1.6 |
| 3.99 | -0.9 |
| 4.99 | -0.4 |
| 5.99 | -0.1 |
| 7.99 | 0.0 |

OCC1CC1 and c1ccccc1 (benzene), H···C

| distance (Å) | interaction energy (kcal/mol) |
| --- | --- |
| 2.11 | -2.0 |
| 2.31 | -3.9 |
| 2.51 | -4.3 |
| 2.71 | -4.1 |
| 2.91 | -3.6 |
| 3.21 | -2.8 |
| 3.51 | -2.1 |
| 4.01 | -1.3 |
| 4.51 | -0.8 |
| 5.51 | -0.3 |
| 6.51 | -0.2 |
| 8.51 | -0.1 |

CC(C)(C)C=N and C1CCOC1 (tetrahydrofuran), N···O

| distance (Å) | interaction energy (kcal/mol) |
| --- | --- |
| 2.67 | -1.6 |
| 2.87 | -3.9 |
| 3.07 | -4.4 |
| 3.27 | -4.1 |
| 3.47 | -3.6 |
| 3.77 | -2.8 |
| 4.07 | -2.1 |
| 4.57 | -1.3 |
| 5.07 | -0.8 |
| 6.07 | -0.4 |
| 7.07 | -0.2 |
| 9.07 | -0.1 |